Conformers, calculated (gas phase, atoms numbered as in the SMILES, hydrogens last, ±0.4 kJ/mol)

CN(/C=N/O)[C@@H]1CCC[C@@H]1C#N

conformer  shape                                                     energy above the lowest (kJ/mol)
1          C1-N2-C3-N4 164°; C3-N4-O5-H17 175°; C1-N2-C6-C7 30°      0.00
2          C1-N2-C3-N4 -149°; C3-N4-O5-H17 179°; C1-N2-C6-C7 -31°    3.95
3          C1-N2-C3-N4 -154°; C3-N4-O5-H17 -170°; C1-N2-C6-C7 -149°  6.73
4          C1-N2-C3-N4 -6°; C3-N4-O5-H17 -180°; C1-N2-C6-C7 176°     6.75

CN(/C=N/O)[C@@H]1CCC[C@H]1C#N

conformer  shape                                                     energy above the lowest (kJ/mol)
1          C1-N2-C3-N4 -150°; C3-N4-O5-H17 -179°; C1-N2-C6-C7 -147°  0.00
2          C1-N2-C3-N4 -6°; C3-N4-O5-H17 -178°; C1-N2-C6-C7 66°      2.79
3          C1-N2-C3-N4 7°; C3-N4-O5-H17 179°; C1-N2-C6-C7 -158°      2.88
4          C1-N2-C3-N4 6°; C3-N4-O5-H17 180°; C1-N2-C6-C7 53°        3.87
5          C1-N2-C3-N4 -152°; C3-N4-O5-H17 -177°; C1-N2-C6-C7 -28°   4.33

CN(/C=N\O)[C@@H]1CCC[C@@H]1C#N

conformer  shape                                                  energy above the lowest (kJ/mol)
1          C1-N2-C3-N4 -179°; C3-N4-O5-H17 177°; C1-N2-C6-C7 24°  0.00
2          C1-N2-C3-N4 -29°; C3-N4-O5-H17 -179°; C1-N2-C6-C7 58°  8.84

CN(/C=N\O)[C@@H]1CCC[C@H]1C#N

conformer  shape                                                    energy above the lowest (kJ/mol)
1          C1-N2-C3-N4 -173°; C3-N4-O5-H17 177°; C1-N2-C6-C7 -114°  0.00
2          C1-N2-C3-N4 -29°; C3-N4-O5-H17 -180°; C1-N2-C6-C7 63°    0.75
3          C1-N2-C3-N4 -27°; C3-N4-O5-H17 179°; C1-N2-C6-C7 67°     1.15
4          C1-N2-C3-N4 175°; C3-N4-O5-H17 -179°; C1-N2-C6-C7 8°     4.52

N[C@@H](C#Cc1nc(Br)nc(CO)c1O)/C=N/C1CCCCC1

conformer  shape                                                                                                                                                                                       energy above the lowest (kJ/mol)
1          H23-N1-C2-C3 96°; N9-C10-C11-O12 0°; C10-C11-O12-H28 0°; C10-C13-O14-H29 180°; N1-C2-C15-N16 13°; N16 on C17 equatorial; hydrogen bond N1-H···N16 2.17 Å; hydrogen bond O12-H···N9 2.03 Å   0.00
2          H23-N1-C2-C3 171°; N9-C10-C11-O12 -3°; C10-C11-O12-H28 4°; C10-C13-O14-H29 179°; N1-C2-C15-N16 0°; N16 on C17 equatorial; hydrogen bond O12-H···N9 2.03 Å                                   0.06
3          H23-N1-C2-C3 92°; N9-C10-C11-O12 1°; C10-C11-O12-H28 -1°; C10-C13-O14-H29 179°; N1-C2-C15-N16 15°; N16 on C17 equatorial; hydrogen bond N1-H···N16 2.18 Å; hydrogen bond O12-H···N9 2.03 Å  0.23
4          H23-N1-C2-C3 166°; N9-C10-C11-O12 125°; C10-C11-O12-H28 64°; C10-C13-O14-H29 179°; N1-C2-C15-N16 -3°; N16 on C17 equatorial                                                                 8.67
5          H23-N1-C2-C3 92°; N9-C10-C11-O12 -1°; C10-C11-O12-H28 1°; C10-C13-O14-H29 -179°; N1-C2-C15-N16 15°; N16 on C17 axial; hydrogen bond N1-H···N16 2.18 Å; hydrogen bond O12-H···N9 2.03 Å      11.77

N[C@@H](C#Cc1nc(Br)nc(CO)c1O)/C=N\C1CCCCC1

conformer  shape                                                                                                                                                          energy above the lowest (kJ/mol)
1          H23-N1-C2-C3 62°; N9-C10-C11-O12 144°; C10-C11-O12-H28 -75°; C10-C13-O14-H29 15°; N1-C2-C15-N16 171°; N16 on C17 equatorial; hydrogen bond O14-H···O12 1.87 Å  0.00
2          H23-N1-C2-C3 59°; N9-C10-C11-O12 152°; C10-C11-O12-H28 174°; C10-C13-O14-H29 13°; N1-C2-C15-N16 172°; N16 on C17 equatorial; hydrogen bond O14-H···O12 1.80 Å  3.10
3          H23-N1-C2-C3 -62°; N9-C10-C11-O12 0°; C10-C11-O12-H28 1°; C10-C13-O14-H29 179°; N1-C2-C15-N16 70°; N16 on C17 equatorial; hydrogen bond O12-H···N9 2.03 Å      6.54
4          H23-N1-C2-C3 61°; N9-C10-C11-O12 124°; C10-C11-O12-H28 65°; C10-C13-O14-H29 177°; N1-C2-C15-N16 167°; N16 on C17 axial                                         9.12
5          H23-N1-C2-C3 52°; N9-C10-C11-O12 -2°; C10-C11-O12-H28 2°; C10-C13-O14-H29 179°; N1-C2-C15-N16 80°; N16 on C17 axial; hydrogen bond O12-H···N9 2.03 Å           9.51